Calculated positions (bohr), relaxed molecules. Atoms in the order of the SMILES, hydrogens last

N#C[C@@](N)(C[SiH3])c1ccc(C(F)(F)F)cc1

| atom | x (bohr) | y (bohr) | z (bohr) |
| --- | --- | --- | --- |
| N1 | 5.754 | 4.209 | -0.878 |
| C2 | 4.655 | 2.531 | -0.005 |
| C3 | 3.355 | 0.333 | 1.152 |
| N4 | 5.031 | -1.860 | 1.256 |
| C5 | 2.604 | 1.048 | 3.872 |
| Si6 | 0.064 | 3.522 | 4.229 |
| C7 | 1.007 | -0.339 | -0.373 |
| C8 | -0.084 | 1.351 | -2.065 |
| C9 | -2.329 | 0.739 | -3.291 |
| C10 | -3.477 | -1.568 | -2.821 |
| C11 | -5.858 | -2.289 | -4.183 |
| F12 | -5.372 | -3.756 | -6.190 |
| F13 | -7.430 | -3.592 | -2.693 |
| F14 | -7.115 | -0.273 | -5.032 |
| C15 | -2.390 | -3.279 | -1.144 |
| C16 | -0.155 | -2.665 | 0.073 |
| H17 | 5.658 | -2.302 | -0.498 |
| H18 | 6.562 | -1.453 | 2.329 |
| H19 | 4.293 | 1.670 | 4.886 |
| H20 | 1.954 | -0.687 | 4.784 |
| H21 | 0.605 | 5.712 | 2.592 |
| H22 | 0.041 | 4.329 | 6.898 |
| H23 | -2.423 | 2.456 | 3.566 |
| H24 | 0.807 | 3.152 | -2.439 |
| H25 | -3.173 | 2.060 | -4.598 |
| H26 | -3.293 | -5.076 | -0.788 |
| H27 | 0.711 | -3.982 | 1.370 |

N#Cc1ccc(/C=C/C=C/C(F)F)cc1

| atom | x (bohr) | y (bohr) | z (bohr) |
| --- | --- | --- | --- |
| N1 | 2.898 | 1.385 | -11.876 |
| C2 | 2.236 | 0.999 | -9.826 |
| C3 | 1.421 | 0.528 | -7.285 |
| C4 | 2.416 | 1.958 | -5.299 |
| C5 | 1.633 | 1.508 | -2.846 |
| C6 | -0.149 | -0.377 | -2.313 |
| C7 | -1.026 | -0.933 | 0.246 |
| C8 | -0.156 | 0.099 | 2.397 |
| C9 | -1.147 | -0.564 | 4.859 |
| C10 | -0.326 | 0.455 | 7.022 |
| C11 | -1.400 | -0.271 | 9.507 |
| F12 | 0.455 | -1.153 | 11.057 |
| F13 | -2.403 | 1.787 | 10.681 |
| C14 | -1.132 | -1.782 | -4.325 |
| C15 | -0.362 | -1.347 | -6.790 |
| H16 | 3.791 | 3.415 | -5.693 |
| H17 | 2.411 | 2.640 | -1.338 |
| H18 | -2.518 | -2.333 | 0.382 |
| H19 | 1.346 | 1.490 | 2.359 |
| H20 | -2.643 | -1.966 | 4.914 |
| H21 | 1.161 | 1.863 | 7.060 |
| H22 | -2.863 | -1.712 | 9.377 |
| H23 | -2.513 | -3.241 | -3.944 |
| H24 | -1.129 | -2.447 | -8.330 |